Geometry, computed (isolated molecules, Å, at the energy minimum)

C#C[C@@H]1S[C@@]1(C)NNC(C)=O, C7H10N2OS

21
C7H10N2OS
H -1.37 2.65 -2.15
H 4.59 0.57 0.67
H -1.67 -0.73 -1.37
C 2.39 0.31 1.16
O -1.46 1.86 0.36
H 0.88 -1.77 -0.92
C -1.54 1.18 -0.64
C 0.99 0.17 1.45
H -1.73 1.04 -2.80
N -1.29 -0.17 -0.62
H 0.42 1.09 1.49
C 0.91 -2.06 0.13
H -2.99 1.98 -1.97
H 0.39 -3.02 0.24
C -1.93 1.74 -1.99
H 1.94 -2.18 0.43
S 0.49 -1.03 2.75
H -1.61 -0.24 1.31
C 0.22 -1.02 0.97
C 3.56 0.45 0.90
N -1.17 -0.84 0.61

Rotational constants (GHz): 1.440, 0.636, 0.571

C#C[C@@H]1S[C@]1(C)NNC(C)=O, C7H10N2OS

21
C7H10N2OS
H -1.51 -1.20 1.72
C 0.33 -0.36 2.43
C 1.68 -0.97 -3.29
H -0.74 1.15 -2.76
C -0.62 -1.51 2.27
H -0.90 -1.85 3.26
N 0.93 0.11 1.28
H 1.47 0.96 1.37
C 0.10 0.83 -2.16
C 0.96 -0.14 -2.79
H -0.16 -2.32 1.70
C -1.51 1.12 -0.17
H 2.31 -1.69 -3.75
H -2.15 0.25 -0.24
H -1.44 1.43 0.87
O 0.60 0.15 3.50
H -1.93 1.94 -0.75
S 0.90 2.21 -1.25
C -0.14 0.77 -0.70
H 1.30 -0.62 -0.52
N 0.51 -0.27 0.01

Rotational constants (GHz): 1.626, 0.578, 0.521

CNc1ccc(/N=C\n2ccc(N(C)C)n2)nc1CN, C13H19N7

39
C13H19N7
H -1.92 -2.30 -0.88
H -4.51 -2.80 0.96
H 3.81 1.06 2.97
C -5.75 -0.46 0.02
H -0.16 -0.26 -0.64
C 2.26 0.54 0.83
C -4.70 -2.65 -0.11
C -1.54 2.21 -0.11
C 2.58 -0.29 2.04
H -5.68 -3.04 -0.35
H 2.67 -1.34 1.74
H 4.65 -0.29 0.69
H 4.09 -0.48 3.42
H -3.96 -3.22 -0.67
H -6.68 -0.96 -0.22
C -3.41 -0.65 -0.43
N -4.65 -1.25 -0.49
H 5.58 0.95 -1.42
H 3.37 1.34 -2.27
H 1.74 -0.20 2.73
H 4.86 -0.44 -2.25
H -5.69 -0.33 1.11
C -2.14 -1.27 -0.65
H 6.12 -0.70 -1.05
C 2.75 1.30 -1.39
N 4.27 -0.25 -0.25
C 3.13 0.53 -0.28
H 1.27 2.65 -2.17
C 0.78 1.96 -0.20
C -1.23 -0.26 -0.55
C 1.57 2.03 -1.34
H -5.73 0.52 -0.43
C 5.26 -0.09 -1.29
N 3.87 0.11 2.62
H -2.42 2.84 0.01
N -1.93 0.88 -0.27
N 1.13 1.24 0.87
N -0.39 2.73 -0.11
N -3.28 0.64 -0.18

Rotational constants (GHz): 0.701, 0.152, 0.145

CC(=O)OCNC(=O)NCC(F)(F)F, C6H9F3N2O3

23
C6H9F3N2O3
F 2.87 2.42 3.53
H -0.78 0.49 -2.77
H -1.51 1.43 -1.43
H 1.91 0.11 3.05
O -2.01 -0.52 -1.47
H 0.64 1.31 2.75
H -2.42 -3.72 -1.98
F 2.25 2.98 1.54
O -0.67 1.49 0.84
H -3.65 -2.44 -2.13
C -2.73 -2.75 -1.63
N 1.27 0.32 1.07
O -0.58 -1.99 -2.39
C 1.55 0.88 2.36
C -1.65 -1.75 -1.89
C 2.61 1.96 2.30
H -2.94 -2.79 -0.56
H 0.73 -0.45 -1.21
C -1.02 0.50 -1.72
F 3.76 1.47 1.80
C 0.18 0.77 0.35
H 2.04 -0.08 0.56
N 0.16 0.34 -0.95

Rotational constants (GHz): 1.907, 0.247, 0.243

CO[C@@H]1CC[C@@H](N(C)c2ccc3ccccc3c2)C1, C17H21NO

40
C17H21NO
C 3.70 2.55 -2.92
H 3.88 0.68 -3.94
H -1.09 -2.13 3.21
C 3.45 1.21 -3.10
C -1.62 0.08 0.71
H 2.77 -1.41 -3.19
O -3.88 0.86 1.36
H -3.65 -1.45 2.95
C 2.64 0.50 -2.18
C -3.03 -0.26 1.22
H 1.34 -2.59 -1.58
H 3.35 4.28 -1.67
H -1.42 1.13 0.95
N 0.18 -1.63 0.55
C 1.01 -0.87 -0.32
C 0.93 -2.68 1.24
H 0.25 -3.40 1.68
H 1.56 -2.25 2.04
H -4.76 0.63 -0.50
H -1.86 -2.63 1.70
H -3.50 -0.99 0.55
H -1.52 -0.03 -0.36
C 2.35 2.56 -0.91
H 1.93 3.08 -0.06
C -1.57 -1.77 2.30
C 1.27 0.47 -0.15
C -2.79 -0.90 2.58
H -4.97 2.20 0.30
C 3.15 3.23 -1.81
H 1.58 -3.20 0.54
C -4.27 1.39 0.11
H 0.87 1.01 0.69
C -0.65 -0.86 1.46
H 4.32 3.08 -3.62
C 2.08 1.18 -1.07
H -2.55 -0.11 3.29
C 2.36 -0.89 -2.33
H -0.02 -0.28 2.15
H -3.41 1.78 -0.45
C 1.57 -1.55 -1.44

Rotational constants (GHz): 0.644, 0.206, 0.172

N#Cc1ccc(C[SiH2]CN)cc1, C9H12N2Si

24
C9H12N2Si
H 2.80 -2.67 0.19
N 2.28 -1.98 0.73
H 1.94 0.81 -2.11
C -1.40 1.06 -1.06
H -2.52 2.82 -0.54
C -2.07 1.90 -0.18
C -0.05 -1.01 -1.54
C -1.59 0.38 1.63
H -1.33 1.32 -2.10
C -2.86 2.43 2.07
H 2.50 -1.51 -2.44
H 2.63 -2.03 1.67
C 2.48 -0.64 0.17
N -3.42 3.14 2.80
C -0.92 -0.45 0.75
H -0.12 -2.06 -1.22
H -0.45 -1.36 1.11
H 1.92 0.08 0.78
H -0.45 -0.95 -2.55
C -2.17 1.57 1.17
H 3.52 -0.30 0.17
H -1.67 0.13 2.68
Si 1.77 -0.55 -1.57
C -0.82 -0.13 -0.61

Rotational constants (GHz): 1.753, 0.406, 0.363